# Geometry (calculated, isolated molecules, Å, at the energy minimum)

## COC(=O)[C@H]1C[C@H]2CCC[C@H]21, C9H14O2

Rotational constants (GHz): 2.220, 0.782, 0.733

25
C9H14O2
H 0.591 -0.798 -1.901
H 0.983 -3.226 2.404
C 0.401 1.365 -1.446
C 1.181 0.029 -1.508
C -1.137 0.982 0.439
H -0.531 -2.362 2.708
C 1.276 -0.001 0.027
H -1.113 0.859 -2.938
C -1.760 0.481 -0.869
C 0.781 -1.234 0.719
H 2.266 0.236 0.410
H 0.858 -2.129 3.808
H -2.841 0.611 -0.893
H -1.461 2.305 -1.989
C 0.553 -2.303 2.782
H -1.601 1.927 0.727
H -1.550 -0.581 -0.997
O 0.189 -2.148 0.202
H -1.272 0.289 1.271
O 1.043 -1.183 2.038
H 0.752 2.059 0.696
C -1.037 1.299 -1.943
C 0.335 1.244 0.111
H 0.956 2.218 -1.830
H 2.137 0.061 -2.026

## COC(=O)[C@H]1C[C@@H]2CCC[C@H]21, C9H14O2

Rotational constants (GHz): 2.158, 0.738, 0.646

25
C9H14O2
C 2.273 1.044 -0.816
H 0.345 1.463 -0.020
C -0.891 -0.457 -0.984
H 1.662 -1.742 1.044
H -4.036 -0.220 1.516
H 2.838 0.831 1.302
H -0.036 0.338 -2.836
C -1.823 -0.027 0.111
H 3.492 -0.431 0.281
H 2.631 2.066 -0.714
H -1.298 -1.337 -1.474
O -2.095 1.108 0.416
C 2.610 0.182 0.459
H 1.096 -1.160 -1.276
C 0.593 -0.577 -0.498
H -1.055 1.559 -2.013
H -3.476 -1.736 2.276
H 0.809 -0.313 1.635
C -3.172 -0.782 1.860
C 0.767 0.881 -0.843
C -0.379 0.720 -1.875
H -2.637 -0.192 2.600
C 1.366 -0.726 0.794
O -2.314 -1.099 0.759
H 2.732 0.606 -1.704

## CC(C)c1nnncc1[C@H](NN)c1nnc(C(F)(F)F)c(N)n1, C11H14F3N9

Rotational constants (GHz): 0.569, 0.127, 0.120

37
C11H14F3N9
F 3.015 2.610 4.489
N 0.433 2.413 0.888
C 0.452 1.087 0.804
C -2.459 -3.302 -0.523
C -3.176 -1.716 -2.347
H -3.091 -0.701 -2.734
C -0.636 0.438 -0.035
N -0.727 2.091 -1.716
C -0.858 -1.644 -1.477
H -1.897 2.011 -0.075
N 1.346 2.990 1.678
H -1.350 2.343 -2.469
C -0.094 -0.586 -1.002
N 1.290 0.259 1.433
H -1.272 -0.082 0.687
C 2.209 2.245 2.321
C 2.203 0.825 2.210
F 4.455 2.588 2.891
F 3.122 4.267 3.116
H -4.220 -1.902 -2.092
N 1.663 -1.388 -2.411
H -3.501 -3.477 -0.258
N -0.334 -2.525 -2.347
H -2.877 -2.415 -3.126
H -2.152 -4.051 -1.251
N 0.898 -2.402 -2.788
H -1.851 -3.430 0.373
H 3.019 -0.955 2.667
H 1.854 0.300 -1.283
H -2.604 -1.165 -0.370
C -2.297 -1.902 -1.111
H -0.345 2.932 -1.298
N 3.059 0.028 2.866
C 1.179 -0.504 -1.541
H 3.840 0.395 3.374
N -1.493 1.369 -0.749
C 3.198 2.958 3.205

## CC(=O)Nc1ccccc1NN, C8H11N3O

Rotational constants (GHz): 1.391, 0.753, 0.518

23
C8H11N3O
H -1.427 -2.125 2.952
O -2.220 0.206 0.775
H -0.851 1.492 0.663
N 0.237 3.062 -0.065
C 0.372 -0.606 -0.220
C 0.596 0.755 -0.492
C 1.933 0.097 -2.405
H -2.471 -0.721 3.249
H 2.540 0.385 -3.252
H 2.137 -2.020 -2.754
H 0.351 3.639 0.754
C 1.379 1.083 -1.603
H 0.068 -1.838 1.409
C -2.139 -1.438 2.502
N -0.332 -1.048 0.935
H 0.732 -2.624 -0.804
N 0.096 1.722 0.382
C 1.713 -1.248 -2.130
C -1.580 -0.680 1.325
C 0.928 -1.585 -1.038
H -0.608 3.359 -0.542
H -3.011 -1.995 2.165
H 1.557 2.127 -1.805

## NC(=O)[C@H]1CCCOC1, C6H11NO2

Rotational constants (GHz): 2.694, 1.390, 1.216

20
C6H11NO2
H -1.415 -0.802 1.508
O -0.733 2.825 0.050
H 1.153 -0.883 1.726
C 1.212 -0.183 0.884
H 1.344 0.900 -1.315
H 0.859 2.495 -1.819
H 0.422 -2.337 -1.431
H -0.108 1.179 1.875
C -1.268 -0.150 0.643
H 0.178 -2.495 0.317
O 1.332 -0.917 -0.328
H -1.914 -1.707 -0.716
N 0.897 1.779 -1.117
H 2.128 0.396 0.980
C -0.022 0.710 0.894
H -2.145 0.490 0.561
C 0.009 1.870 -0.094
H -1.066 -0.378 -1.496
C 0.219 -1.784 -0.517
C -1.084 -1.008 -0.605

## C#CC[P@H]CC(=C)C, C7H11P

Rotational constants (GHz): 2.515, 1.159, 0.922

19
C7H11P
C 1.056 -1.758 0.299
C -0.068 0.514 -0.986
H 0.031 1.191 -1.836
P 1.562 -0.357 -0.816
H -1.952 -3.612 -0.869
H -1.439 1.348 2.088
C -0.114 -2.501 -0.140
H 1.491 -1.081 -2.027
H 0.128 3.027 1.416
H -1.749 -0.134 1.020
H 0.877 -1.323 1.284
H -0.850 -0.211 -1.208
C -1.234 0.805 1.175
C -0.379 1.282 0.267
H 1.916 -2.421 0.393
H 1.423 2.442 0.361
C 0.345 2.583 0.447
C -1.095 -3.082 -0.535
H 0.051 3.289 -0.332